## Computed deprotonation enthalpies of C=Cc1cc(C(=O)O)on1 (isolated molecules, 298.15 K, machine-learned potential, ±2 kJ/mol)

ion formed,atom,deprotonation enthalpy (kJ/mol)
C=Cc1cc(C(=O)[O-])on1,O,1382